Effects of one substituent, computed (isolated molecules, 298.15 K, ±3 kJ/mol)

Bond dissociation enthalpy:

substituent,molecule,product,bond dissociation enthalpy (kJ/mol)
mercapto,CC(C)(C)CC(N)(O)S,CC(C)(C)CC([NH])(O)S + [H],413.5
H,CC(C)(C)CC(N)O,CC(C)(C)CC([NH])O + [H],422.4
methoxymethyl,COCC(N)(O)CC(C)(C)C,COCC([NH])(O)CC(C)(C)C + [H],426.9
carbamoyl,CC(C)(C)CC(N)(O)C(N)=O,CC(C)(C)CC([NH])(O)C(N)=O + [H],427.5
4-cyanophenyl,CC(C)(C)CC(N)(O)c1ccc(C#N)cc1,CC(C)(C)CC([NH])(O)c1ccc(C#N)cc1 + [H],427.8
amino,CC(C)(C)CC(N)(N)O,CC(C)(C)CC([NH])(N)O + [H],431.7

Deprotonation enthalpy:

substituent,molecule,product,deprotonation enthalpy (kJ/mol)
methylthio,COC(CS(C)(=O)=O)(OC)SC,COC([CH-]S(C)(=O)=O)(OC)SC,1484.8
hydroxy,COC(O)(CS(C)(=O)=O)OC,COC(O)([CH-]S(C)(=O)=O)OC,1487.8
fluoromethyl,COC(CF)(CS(C)(=O)=O)OC,COC([CH-]S(C)(=O)=O)(CF)OC,1494.2
methoxymethyl,COCC(CS(C)(=O)=O)(OC)OC,COCC([CH-]S(C)(=O)=O)(OC)OC,1502.4
2-furyl,COC(CS(C)(=O)=O)(OC)c1ccco1,COC([CH-]S(C)(=O)=O)(OC)c1ccco1,1505.8
H,COC(CS(C)(=O)=O)OC,COC([CH-]S(C)(=O)=O)OC,1506.3
allyl,C=CCC(CS(C)(=O)=O)(OC)OC,C=CCC([CH-]S(C)(=O)=O)(OC)OC,1509.8

Proton affinity:

substituent,molecule,product,proton affinity (kJ/mol)
trifluoromethyl,CC(C)(C)COC(=O)c1cccc(C(F)(F)F)c1,CC(C)(C)COC(=[OH+])c1cccc(C(F)(F)F)c1,837.6
fluoro,CC(C)(C)COC(=O)c1cccc(F)c1,CC(C)(C)COC(=[OH+])c1cccc(F)c1,848.0
formyl,CC(C)(C)COC(=O)c1cccc(C=O)c1,CC(C)(C)COC(=[OH+])c1cccc(C=O)c1,848.6
bromo,CC(C)(C)COC(=O)c1cccc(Br)c1,CC(C)(C)COC(=[OH+])c1cccc(Br)c1,848.9
carboxy,CC(C)(C)COC(=O)c1cccc(C(=O)O)c1,CC(C)(C)COC(=[OH+])c1cccc(C(=O)O)c1,852.5
acetyl,CC(=O)c1cccc(C(=O)OCC(C)(C)C)c1,CC(=O)c1cccc(C(=[OH+])OCC(C)(C)C)c1,858.5
methoxycarbonyl,COC(=O)c1cccc(C(=O)OCC(C)(C)C)c1,COC(=O)c1cccc(C(=[OH+])OCC(C)(C)C)c1,861.6
H,CC(C)(C)COC(=O)c1ccccc1,CC(C)(C)COC(=[OH+])c1ccccc1,862.8
methylthio,CSc1cccc(C(=O)OCC(C)(C)C)c1,CSc1cccc(C(=[OH+])OCC(C)(C)C)c1,867.1
acetoxy,CC(=O)Oc1cccc(C(=O)OCC(C)(C)C)c1,CC(=O)Oc1cccc(C(=[OH+])OCC(C)(C)C)c1,867.6
amino,CC(C)(C)COC(=O)c1cccc(N)c1,CC(C)(C)COC(=[OH+])c1cccc(N)c1,877.6
dimethylamino,CN(C)c1cccc(C(=O)OCC(C)(C)C)c1,CN(C)c1cccc(C(=[OH+])OCC(C)(C)C)c1,888.9